Computed geometry (isolated molecules, Å, at the energy minimum):

16
C7H7NO
H -3.437 0.542 -0.880
O 2.938 -0.122 -0.145
H 0.655 -0.382 -3.867
H -1.005 -0.020 1.822
H 1.096 0.044 2.861
N 1.517 -0.339 2.033
C -1.440 0.243 -0.252
C 0.931 -0.306 -2.844
C 1.226 -0.215 -1.678
C 0.820 -0.135 0.853
C -0.531 0.015 0.844
C -2.763 0.366 -0.055
H 2.505 -0.160 1.948
H -3.193 0.290 0.935
C 1.730 -0.143 -0.320
H -1.050 0.324 -1.254
SMILES: C#CC(=O)/C(N)=C\C=C

25
C8H14O3
H -0.588 -1.383 -2.293
H -3.017 -0.703 0.538
H -2.719 1.036 0.586
H -3.539 0.321 -0.798
H 2.295 -1.063 1.375
C 1.101 -0.447 -0.338
C -2.746 0.165 -0.067
C -0.300 -0.311 0.257
H -0.775 0.848 2.071
O 1.235 0.661 1.758
H -1.146 0.833 -1.324
H -1.742 -2.159 -1.206
C -1.409 -0.070 -0.762
H 1.246 0.302 -1.120
O 4.095 0.080 -0.267
H -2.312 -1.061 -2.461
O 3.397 1.812 0.953
H 1.312 -1.424 -0.761
C -1.514 -1.234 -1.740
C 2.002 -0.147 0.859
H -0.150 1.798 0.705
C 3.277 0.577 0.454
H 2.619 1.945 1.520
H -0.535 -1.214 0.831
C -0.086 0.838 1.230
SMILES: CC(C)[C@@H]1CO[C@H](C(=O)O)C1

21
C5H10N2O2S2
H 2.674 1.297 2.240
N -1.309 -1.429 -0.605
C 1.689 0.924 1.980
O -2.145 0.315 0.960
H 2.984 -0.881 -0.707
H 1.032 1.774 1.792
H -1.588 -2.061 -1.345
C 2.921 -0.234 0.147
C 0.093 -1.237 -0.587
H -2.291 0.538 -2.520
S -2.439 -0.258 -0.318
N 0.497 -0.455 0.428
C -2.125 0.973 -1.539
H 1.287 0.380 2.836
H -2.822 1.786 -1.354
C 1.774 0.034 0.776
S 0.989 -1.995 -1.742
H -0.249 -0.147 1.041
H 3.821 0.223 0.531
O -3.694 -0.867 -0.583
H -1.099 1.318 -1.431
SMILES: C=C(C)NC(=S)NS(C)(=O)=O

19
C8H3F3N2O3
O -1.677 -3.151 -0.108
H 1.392 1.958 -0.033
H 4.738 -0.735 -1.156
C 3.719 -0.569 -0.906
C -0.622 1.274 0.316
C 0.297 -1.247 -0.250
C 1.195 -0.160 -0.291
N -1.478 0.268 0.368
C -1.028 -0.936 0.094
O -3.166 -1.713 0.519
C 2.561 -0.387 -0.625
N -2.048 -2.001 0.180
C -1.205 2.628 0.644
O 0.760 -2.457 -0.531
F -2.212 2.932 -0.171
F -1.667 2.665 1.892
C 0.722 1.114 -0.004
F -0.280 3.586 0.524
H 0.001 -3.068 -0.464
SMILES: C#Cc1cc(C(F)(F)F)nc([N+](=O)[O-])c1O

21
C5H10BNO4
H -1.475 -3.908 -2.339
H 0.201 4.343 3.247
C 0.874 1.709 1.280
H 1.544 -1.278 -2.667
O 0.643 3.889 2.526
H 1.179 2.286 0.411
H 1.792 1.302 1.722
H -1.850 -2.259 -2.891
O -0.759 2.135 3.231
C 0.502 -0.921 -0.852
C 0.050 0.525 0.873
O -0.643 -0.108 1.647
B 0.199 2.610 2.401
C 0.522 -1.341 -2.292
H -1.525 -2.570 -1.172
H -0.966 1.216 3.008
H 0.880 -1.649 -0.129
H -0.109 -0.662 -2.874
O 0.127 -2.683 -2.438
C -1.257 -2.855 -2.192
N 0.070 0.219 -0.498
SMILES: COC/C=N/C(=O)CB(O)O

38
C13H14F4N3O3P
H 0.095 1.258 3.872
C -0.079 0.533 3.080
C -3.882 -1.427 1.211
P 0.693 -1.527 1.304
C 1.055 0.020 2.256
C 2.335 -1.661 0.493
H 1.430 0.810 1.596
C 1.635 0.096 -2.649
C -0.462 1.650 -0.075
O -2.223 0.678 3.637
H 2.327 -2.489 -0.213
H 3.083 -1.873 1.255
H -3.026 0.229 3.333
F -2.484 -0.483 -0.962
H 2.652 0.422 -2.828
F 1.369 2.845 -3.734
C 1.146 -0.947 -3.324
N -1.253 0.118 2.819
C 0.011 0.444 -0.652
C 1.605 3.100 -2.450
O -2.144 -2.594 -0.164
H 2.615 -0.747 -0.033
H -1.160 1.769 0.737
H 0.121 -1.269 -3.207
H 1.884 -0.250 2.916
H -1.903 -2.087 1.911
H 1.763 -1.486 -4.027
C -0.267 -0.956 -0.219
C -2.460 -1.821 1.025
C 0.857 0.849 -1.665
F 2.917 2.923 -2.256
H -4.572 -1.676 0.392
N 0.047 2.721 -0.655
H 0.112 -1.634 -0.987
F 1.308 4.350 -2.196
N 0.855 2.223 -1.618
O -4.254 -0.839 2.202
C -1.747 -1.270 -0.126
SMILES: C=Cc1c([C@@H]([P@@](C)C/C=N/O)[C@@]2(F)O[C@@H]2C=O)cnn1C(F)(F)F